Electron affinities of radicals (calculated, isolated molecules, 298.15 K, machine-learned potential, ±2 kJ/mol)

radical	anion	electron affinity (kJ/mol)
[CH2]S(=O)(=O)C1CCN(C=O)CC1	[CH2-]S(=O)(=O)C1CCN(C=O)CC1	249
CS(=O)(=O)[C]1CCN(C=O)CC1	CS(=O)(=O)[C-]1CCN(C=O)CC1	216
C=C[C]1CC(Cl)CCC1=O	C=C[C-]1CC(Cl)CCC1=O	203
C=CC1CC(Cl)C[CH]C1=O	C=CC1CC(Cl)C[CH-]C1=O	205
[N-]=[N+]=NC(=O)c1ccc(C([NH])=O)o1	[N-]=[N+]=NC(=O)c1ccc(C([NH-])=O)o1	337
COCC([NH])CCN	COCC([NH-])CCN	123
COCC(N)CC[NH]	COCC(N)CC[NH-]	102